Reaction energies (calculated, isolated molecules, 298.15 K, ±0.6 kcal/mol)

reaction	type	heat of reaction (kcal/mol)
CC(C)(C)CC(Br)N=[N+]=[N-] ⇌ CC(C)(C)C=CN=[N+]=[N-] + hydrogen bromide (Br)	reverse of the addition of hydrogen bromide to the C=C bond	14.1
C=CN=[N+]=[N-] + neopentane (CC(C)(C)C) ⇌ CC(C)(C)C=CN=[N+]=[N-] + methane (C)	reverse of the exchange of groups with methane	-3.6
CC(C)(C)CCN=[N+]=[N-] ⇌ CC(C)(C)C=CN=[N+]=[N-] + hydrogen ([H][H])	reverse of the hydrogenation of the C=C bond	25.6
CC(C)(C)C=CN + nitrogen (N#N) ⇌ CC(C)(C)C=CN=[N+]=[N-] + hydrogen ([H][H])	reverse of the reduction of the azide with hydrogen	77.5
CC(C)(C)C(O)CN=[N+]=[N-] ⇌ CC(C)(C)C=CN=[N+]=[N-] + water (O)	reverse of the addition of water to the C=C bond	8.2
CC(C)(C=CN=[N+]=[N-])CCl + hydrogen chloride (Cl) ⇌ CC(C)(C)C=CN=[N+]=[N-] + chlorine (ClCl)	reverse of the chlorination of a saturated carbon	28.3
CC(C)(C)C(Cl)CN=[N+]=[N-] ⇌ CC(C)(C)C=CN=[N+]=[N-] + hydrogen chloride (Cl)	reverse of the addition of hydrogen chloride to the C=C bond	11.6
CC(C)(C)C(Br)C(Br)N=[N+]=[N-] ⇌ CC(C)(C)C=CN=[N+]=[N-] + bromine (BrBr)	reverse of the addition of bromine to the C=C bond	22.5
CC(C)(Cl)C=CN=[N+]=[N-] + hydrogen chloride (Cl) ⇌ CC(C)C=CN=[N+]=[N-] + chlorine (ClCl)	reverse of the chlorination of a saturated carbon	31.4
CC(C)CC(O)N=[N+]=[N-] ⇌ CC(C)C=CN=[N+]=[N-] + water (O)	reverse of the addition of water to the C=C bond	11.8
CC(C)CCN=[N+]=[N-] ⇌ CC(C)C=CN=[N+]=[N-] + hydrogen ([H][H])	reverse of the hydrogenation of the C=C bond	25.9
CC(C)C=Cn1ccnn1 ⇌ CC(C)C=CN=[N+]=[N-] + acetylene (C#C)	reverse of the addition of acetylene to the azide	64.1
CC(C)C(O)CN=[N+]=[N-] ⇌ CC(C)C=CN=[N+]=[N-] + water (O)	reverse of the addition of water to the C=C bond	8.2
C=CN=[N+]=[N-] + isobutane (CC(C)C) ⇌ CC(C)C=CN=[N+]=[N-] + methane (C)	reverse of the exchange of groups with methane	-4.6
CC(C)C1CC=CCC1N=[N+]=[N-] ⇌ CC(C)C=CN=[N+]=[N-] + 1,3-butadiene (C=CC=C)	reverse of the Diels-Alder reaction with 1,3-butadiene	37.2
CC(C)CC(Br)N=[N+]=[N-] ⇌ CC(C)C=CN=[N+]=[N-] + hydrogen bromide (Br)	reverse of the addition of hydrogen bromide to the C=C bond	14.7
CN(C)C1CC=CCC1N=[N+]=[N-] ⇌ CN(C)C=CN=[N+]=[N-] + 1,3-butadiene (C=CC=C)	reverse of the Diels-Alder reaction with 1,3-butadiene	35.2
CN(C=CN=[N+]=[N-])CCl + hydrogen chloride (Cl) ⇌ CN(C)C=CN=[N+]=[N-] + chlorine (ClCl)	reverse of the chlorination of a saturated carbon	32.9
CN(C)CC(Cl)N=[N+]=[N-] ⇌ CN(C)C=CN=[N+]=[N-] + hydrogen chloride (Cl)	reverse of the addition of hydrogen chloride to the C=C bond	8.4
CN(C)C(Br)C(Br)N=[N+]=[N-] ⇌ CN(C)C=CN=[N+]=[N-] + bromine (BrBr)	reverse of the addition of bromine to the C=C bond	26.0
CN(C)CC(Br)N=[N+]=[N-] ⇌ CN(C)C=CN=[N+]=[N-] + hydrogen bromide (Br)	reverse of the addition of hydrogen bromide to the C=C bond	11.4
CN(C)C=Cn1ccnn1 ⇌ CN(C)C=CN=[N+]=[N-] + acetylene (C#C)	reverse of the addition of acetylene to the azide	64.8
CN(C)CC(O)N=[N+]=[N-] ⇌ CN(C)C=CN=[N+]=[N-] + water (O)	reverse of the addition of water to the C=C bond	11.0
CN(C)C=CN + nitrogen (N#N) ⇌ CN(C)C=CN=[N+]=[N-] + hydrogen ([H][H])	reverse of the reduction of the azide with hydrogen	77.4
COC(=O)C(Br)CN=[N+]=[N-] ⇌ COC(=O)C=CN=[N+]=[N-] + hydrogen bromide (Br)	reverse of the addition of hydrogen bromide to the C=C bond	9.1
COC(=O)CC(Cl)N=[N+]=[N-] ⇌ COC(=O)C=CN=[N+]=[N-] + hydrogen chloride (Cl)	reverse of the addition of hydrogen chloride to the C=C bond	10.5
COC(=O)CC(Br)N=[N+]=[N-] ⇌ COC(=O)C=CN=[N+]=[N-] + hydrogen bromide (Br)	reverse of the addition of hydrogen bromide to the C=C bond	12.3
COC(=O)C1CC=CCC1N=[N+]=[N-] ⇌ COC(=O)C=CN=[N+]=[N-] + 1,3-butadiene (C=CC=C)	reverse of the Diels-Alder reaction with 1,3-butadiene	36.9
[N-]=[N+]=NC=CC(=O)OCCl + hydrogen chloride (Cl) ⇌ COC(=O)C=CN=[N+]=[N-] + chlorine (ClCl)	reverse of the chlorination of a saturated carbon	28.1
COC(=O)CCN=[N+]=[N-] ⇌ COC(=O)C=CN=[N+]=[N-] + hydrogen ([H][H])	reverse of the hydrogenation of the C=C bond	24.8
COC(=O)C=CN + nitrogen (N#N) ⇌ COC(=O)C=CN=[N+]=[N-] + hydrogen ([H][H])	reverse of the reduction of the azide with hydrogen	85.9
COC(=O)CC(O)N=[N+]=[N-] ⇌ COC(=O)C=CN=[N+]=[N-] + water (O)	reverse of the addition of water to the C=C bond	12.4
CP(C)CC(Br)N=[N+]=[N-] ⇌ CP(C)C=CN=[N+]=[N-] + hydrogen bromide (Br)	reverse of the addition of hydrogen bromide to the C=C bond	13.6
CP(C)C=Cn1ccnn1 ⇌ CP(C)C=CN=[N+]=[N-] + acetylene (C#C)	reverse of the addition of acetylene to the azide	63.7
CP(C=CN=[N+]=[N-])CCl + hydrogen chloride (Cl) ⇌ CP(C)C=CN=[N+]=[N-] + chlorine (ClCl)	reverse of the chlorination of a saturated carbon	26.9
CP(C)C(Br)CN=[N+]=[N-] ⇌ CP(C)C=CN=[N+]=[N-] + hydrogen bromide (Br)	reverse of the addition of hydrogen bromide to the C=C bond	12.5
CP(C)C(O)CN=[N+]=[N-] ⇌ CP(C)C=CN=[N+]=[N-] + water (O)	reverse of the addition of water to the C=C bond	4.8
CP(C)C=CN + nitrogen (N#N) ⇌ CP(C)C=CN=[N+]=[N-] + hydrogen ([H][H])	reverse of the reduction of the azide with hydrogen	80.0
CP(C)C(Br)C(Br)N=[N+]=[N-] ⇌ CP(C)C=CN=[N+]=[N-] + bromine (BrBr)	reverse of the addition of bromine to the C=C bond	22.5
CP(C)C(Cl)CN=[N+]=[N-] ⇌ CP(C)C=CN=[N+]=[N-] + hydrogen chloride (Cl)	reverse of the addition of hydrogen chloride to the C=C bond	10.1
CS(=O)(=O)C(Cl)CN=[N+]=[N-] ⇌ CS(=O)(=O)C=CN=[N+]=[N-] + hydrogen chloride (Cl)	reverse of the addition of hydrogen chloride to the C=C bond	8.0
CS(=O)(=O)CC(O)N=[N+]=[N-] ⇌ CS(=O)(=O)C=CN=[N+]=[N-] + water (O)	reverse of the addition of water to the C=C bond	15.7
CS(=O)(=O)C=CN + nitrogen (N#N) ⇌ CS(=O)(=O)C=CN=[N+]=[N-] + hydrogen ([H][H])	reverse of the reduction of the azide with hydrogen	85.2
CS(=O)(=O)C(Br)CN=[N+]=[N-] ⇌ CS(=O)(=O)C=CN=[N+]=[N-] + hydrogen bromide (Br)	reverse of the addition of hydrogen bromide to the C=C bond	10.2
CS(=O)(=O)CCN=[N+]=[N-] ⇌ CS(=O)(=O)C=CN=[N+]=[N-] + hydrogen ([H][H])	reverse of the hydrogenation of the C=C bond	28.0
CS(=O)(=O)C1CC=CCC1N=[N+]=[N-] ⇌ CS(=O)(=O)C=CN=[N+]=[N-] + 1,3-butadiene (C=CC=C)	reverse of the Diels-Alder reaction with 1,3-butadiene	40.5
CS(=O)(=O)C(O)CN=[N+]=[N-] ⇌ CS(=O)(=O)C=CN=[N+]=[N-] + water (O)	reverse of the addition of water to the C=C bond	8.5
CS(=O)(=O)CC(Cl)N=[N+]=[N-] ⇌ CS(=O)(=O)C=CN=[N+]=[N-] + hydrogen chloride (Cl)	reverse of the addition of hydrogen chloride to the C=C bond	13.4
CS(=O)CC(O)N=[N+]=[N-] ⇌ CS(=O)C=CN=[N+]=[N-] + water (O)	reverse of the addition of water to the C=C bond	15.3
CS(=O)CCN=[N+]=[N-] ⇌ CS(=O)C=CN=[N+]=[N-] + hydrogen ([H][H])	reverse of the hydrogenation of the C=C bond	26.7
[N-]=[N+]=NC=CS(=O)CCl + hydrogen chloride (Cl) ⇌ CS(=O)C=CN=[N+]=[N-] + chlorine (ClCl)	reverse of the chlorination of a saturated carbon	24.8
CS(=O)C(O)CN=[N+]=[N-] ⇌ CS(=O)C=CN=[N+]=[N-] + water (O)	reverse of the addition of water to the C=C bond	10.4
CS(=O)C=CN + nitrogen (N#N) ⇌ CS(=O)C=CN=[N+]=[N-] + hydrogen ([H][H])	reverse of the reduction of the azide with hydrogen	83.4
CS(=O)C(Cl)CN=[N+]=[N-] ⇌ CS(=O)C=CN=[N+]=[N-] + hydrogen chloride (Cl)	reverse of the addition of hydrogen chloride to the C=C bond	9.4
CS(=O)C(Br)CN=[N+]=[N-] ⇌ CS(=O)C=CN=[N+]=[N-] + hydrogen bromide (Br)	reverse of the addition of hydrogen bromide to the C=C bond	11.7
CS(=O)C(Br)C(Br)N=[N+]=[N-] ⇌ CS(=O)C=CN=[N+]=[N-] + bromine (BrBr)	reverse of the addition of bromine to the C=C bond	22.7
N#CCCC(O)N=[N+]=[N-] ⇌ N#CCC=CN=[N+]=[N-] + water (O)	reverse of the addition of water to the C=C bond	13.4
N#CCC(Br)CN=[N+]=[N-] ⇌ N#CCC=CN=[N+]=[N-] + hydrogen bromide (Br)	reverse of the addition of hydrogen bromide to the C=C bond	13.3
N#CCC=CN + nitrogen (N#N) ⇌ N#CCC=CN=[N+]=[N-] + hydrogen ([H][H])	reverse of the reduction of the azide with hydrogen	79.9
N#CC(Cl)C=CN=[N+]=[N-] + hydrogen chloride (Cl) ⇌ N#CCC=CN=[N+]=[N-] + chlorine (ClCl)	reverse of the chlorination of a saturated carbon	23.1
N#CCCCN=[N+]=[N-] ⇌ N#CCC=CN=[N+]=[N-] + hydrogen ([H][H])	reverse of the hydrogenation of the C=C bond	27.9
N#CCC(O)CN=[N+]=[N-] ⇌ N#CCC=CN=[N+]=[N-] + water (O)	reverse of the addition of water to the C=C bond	9.5
hydrogen cyanide (C#N) + CCC=CN=[N+]=[N-] ⇌ N#CCC=CN=[N+]=[N-] + methane (C)	reverse of the exchange of groups with methane	-8.2
[N-]=[N+]=NC=CCC(N)=O ⇌ N#CCC=CN=[N+]=[N-] + water (O)	reverse of the addition of water to the C≡N bond	18.9
[N-]=[N+]=NCCB(O)O ⇌ [N-]=[N+]=NC=CB(O)O + hydrogen ([H][H])	reverse of the hydrogenation of the C=C bond	22.4
OB(O)C=Cn1ccnn1 ⇌ [N-]=[N+]=NC=CB(O)O + acetylene (C#C)	reverse of the addition of acetylene to the azide	63.3
[N-]=[N+]=NCC(Br)B(O)O ⇌ [N-]=[N+]=NC=CB(O)O + hydrogen bromide (Br)	reverse of the addition of hydrogen bromide to the C=C bond	9.6
[N-]=[N+]=NC(Cl)CB(O)O ⇌ [N-]=[N+]=NC=CB(O)O + hydrogen chloride (Cl)	reverse of the addition of hydrogen chloride to the C=C bond	8.0
[N-]=[N+]=NC(Br)C(Br)B(O)O ⇌ [N-]=[N+]=NC=CB(O)O + bromine (BrBr)	reverse of the addition of bromine to the C=C bond	19.3
[N-]=[N+]=NC1CC=CCC1B(O)O ⇌ [N-]=[N+]=NC=CB(O)O + 1,3-butadiene (C=CC=C)	reverse of the Diels-Alder reaction with 1,3-butadiene	32.4
[N-]=[N+]=NCC(O)B(O)O ⇌ [N-]=[N+]=NC=CB(O)O + water (O)	reverse of the addition of water to the C=C bond	0.8
[N-]=[N+]=NC(Br)CB(O)O ⇌ [N-]=[N+]=NC=CB(O)O + hydrogen bromide (Br)	reverse of the addition of hydrogen bromide to the C=C bond	12.6
[N-]=[N+]=NCC(Cl)Br ⇌ [N-]=[N+]=NC=CBr + hydrogen chloride (Cl)	reverse of the addition of hydrogen chloride to the C=C bond	11.1
[N-]=[N+]=NC(Br)C(Br)Br ⇌ [N-]=[N+]=NC=CBr + bromine (BrBr)	reverse of the addition of bromine to the C=C bond	21.1
[N-]=[N+]=NCCBr ⇌ [N-]=[N+]=NC=CBr + hydrogen ([H][H])	reverse of the hydrogenation of the C=C bond	28.9
[N-]=[N+]=NC=CCl + hydrogen bromide (Br) ⇌ [N-]=[N+]=NC=CBr + hydrogen chloride (Cl)	reverse of the exchange of bromine for chlorine	-1.5
BrC=Cn1ccnn1 ⇌ [N-]=[N+]=NC=CBr + acetylene (C#C)	reverse of the addition of acetylene to the azide	62.9
[N-]=[N+]=NC(Cl)CBr ⇌ [N-]=[N+]=NC=CBr + hydrogen chloride (Cl)	reverse of the addition of hydrogen chloride to the C=C bond	14.4
[N-]=[N+]=NCC(Br)Br ⇌ [N-]=[N+]=NC=CBr + hydrogen bromide (Br)	reverse of the addition of hydrogen bromide to the C=C bond	12.7
[N-]=[N+]=NC(O)CBr ⇌ [N-]=[N+]=NC=CBr + water (O)	reverse of the addition of water to the C=C bond	15.0
[N-]=[N+]=NC(Cl)CC(F)(F)F ⇌ [N-]=[N+]=NC=CC(F)(F)F + hydrogen chloride (Cl)	reverse of the addition of hydrogen chloride to the C=C bond	13.0
[N-]=[N+]=NCCC(F)(F)F ⇌ [N-]=[N+]=NC=CC(F)(F)F + hydrogen ([H][H])	reverse of the hydrogenation of the C=C bond	28.7
[N-]=[N+]=NC(Br)CC(F)(F)F ⇌ [N-]=[N+]=NC=CC(F)(F)F + hydrogen bromide (Br)	reverse of the addition of hydrogen bromide to the C=C bond	14.8
[N-]=[N+]=NC(Br)C(Br)C(F)(F)F ⇌ [N-]=[N+]=NC=CC(F)(F)F + bromine (BrBr)	reverse of the addition of bromine to the C=C bond	18.6
FC(F)(F)C=Cn1ccnn1 ⇌ [N-]=[N+]=NC=CC(F)(F)F + acetylene (C#C)	reverse of the addition of acetylene to the azide	62.8
[N-]=[N+]=NCC(Cl)C(F)(F)F ⇌ [N-]=[N+]=NC=CC(F)(F)F + hydrogen chloride (Cl)	reverse of the addition of hydrogen chloride to the C=C bond	9.1
C=CN=[N+]=[N-] + CC(F)(F)F ⇌ [N-]=[N+]=NC=CC(F)(F)F + methane (C)	reverse of the exchange of groups with methane	0.8
[N-]=[N+]=NCC(Br)C(F)(F)F ⇌ [N-]=[N+]=NC=CC(F)(F)F + hydrogen bromide (Br)	reverse of the addition of hydrogen bromide to the C=C bond	10.0
CC=CN=[N+]=[N-] + FCF ⇌ [N-]=[N+]=NC=CC(F)F + methane (C)	reverse of the exchange of groups with methane	-5.6
[N-]=[N+]=NCC(O)C(F)F ⇌ [N-]=[N+]=NC=CC(F)F + water (O)	reverse of the addition of water to the C=C bond	9.3
[N-]=[N+]=NCC(Br)C(F)F ⇌ [N-]=[N+]=NC=CC(F)F + hydrogen bromide (Br)	reverse of the addition of hydrogen bromide to the C=C bond	12.2
[N-]=[N+]=NC(Br)C(Br)C(F)F ⇌ [N-]=[N+]=NC=CC(F)F + bromine (BrBr)	reverse of the addition of bromine to the C=C bond	22.1
C=CN=[N+]=[N-] + CC(F)F ⇌ [N-]=[N+]=NC=CC(F)F + methane (C)	reverse of the exchange of groups with methane	-0.7
[N-]=[N+]=NC(Br)CC(F)F ⇌ [N-]=[N+]=NC=CC(F)F + hydrogen bromide (Br)	reverse of the addition of hydrogen bromide to the C=C bond	16.3
[N-]=[N+]=NC(O)CC(F)F ⇌ [N-]=[N+]=NC=CC(F)F + water (O)	reverse of the addition of water to the C=C bond	14.5
NC=CC(F)F + nitrogen (N#N) ⇌ [N-]=[N+]=NC=CC(F)F + hydrogen ([H][H])	reverse of the reduction of the azide with hydrogen	81.3